Distorted molecules: computed positions (Å) and forces (eV/Å, ±0.009); atoms in the order of the SMILES, hydrogens last

OC(O)(S)C[C@@H]1CO1:

Energy above the relaxed shape: 0.145 eV

16
positions, forces
O -1.226 0.353 1.550 -0.001 0.322 0.406
C -0.215 -0.505 1.158 1.136 -0.325 0.884
O 1.072 -0.107 1.624 -1.140 -0.712 0.573
S -0.403 -2.160 1.961 1.082 0.288 0.151
C -0.244 -0.599 -0.330 0.671 0.400 -1.092
C -0.095 0.767 -0.996 -0.494 -1.104 1.219
C 0.838 0.972 -2.062 -0.133 1.460 -1.614
O 1.174 1.398 -0.757 0.158 0.279 0.346
H -1.148 0.461 2.510 -0.039 -0.046 -0.354
H 1.431 0.507 0.996 0.279 0.592 -0.657
H -1.666 -2.271 1.669 -1.037 -0.086 -0.246
H -1.175 -1.026 -0.624 -0.784 -0.294 -0.285
H 0.544 -1.275 -0.684 -0.099 0.190 0.262
H -0.949 1.403 -0.857 -0.116 0.388 -0.139
H 0.671 1.788 -2.798 0.070 -0.550 0.687
H 1.409 0.172 -2.457 0.447 -0.805 -0.139

C#C[C@@H]1CC[C@@H]1[N+](=O)[O-]:

Energy above the relaxed shape: 0.998 eV

16
positions, forces
C -0.618 1.873 -1.773 0.924 -4.215 1.676
C -0.339 0.777 -1.335 -1.044 2.830 -1.219
C -0.148 -0.479 -0.780 0.410 -3.329 -0.941
C -1.299 -0.988 0.209 2.151 -2.421 -1.611
C -0.475 -0.414 1.305 0.944 1.086 2.341
C 0.802 -0.462 0.461 -0.748 0.415 -1.092
N 1.849 0.692 0.501 -3.819 -5.456 -1.076
O 1.682 1.439 1.366 0.307 4.155 3.438
O 2.665 0.602 -0.340 2.745 0.682 -2.062
H -0.733 2.788 -2.110 -0.565 3.701 -1.432
H 0.118 -1.243 -1.618 -0.287 1.273 1.460
H -2.291 -0.684 0.059 -1.187 0.637 -0.236
H -1.238 -2.130 0.137 -0.226 1.551 0.406
H -0.391 -0.961 2.254 -0.339 0.386 -0.133
H -0.754 0.660 1.476 0.331 -0.994 0.035
H 1.348 -1.384 0.455 0.403 -0.305 0.446

Br/C=C/C=C\C=C\c1cccs1:

Energy above the relaxed shape: 3.468 eV

21
positions, forces
Br 3.073 4.241 -2.716 0.148 -0.431 1.250
C 3.189 3.284 -0.975 -0.708 0.954 -2.713
C 2.222 2.381 -0.729 3.907 0.667 2.351
C 2.440 1.602 0.416 -1.927 -2.387 4.996
C 1.484 0.670 1.063 1.053 5.938 -9.931
C 0.401 0.131 0.314 -0.740 -1.221 1.174
C -0.316 -0.900 0.846 -2.029 0.147 -0.434
C -1.656 -1.464 0.249 6.333 -0.441 6.124
C -2.265 -2.523 0.942 -2.411 4.649 -9.621
C -3.340 -2.749 -0.001 0.104 -1.695 1.184
C -3.369 -2.169 -1.224 4.836 1.252 4.005
S -2.037 -1.007 -1.232 -2.135 -0.033 -3.026
H 4.111 3.542 -0.461 -0.471 -0.373 0.099
H 1.385 2.156 -1.219 -2.867 -0.140 -2.615
H 3.275 1.893 1.107 -0.611 -0.367 -0.935
H 1.791 0.256 1.841 2.277 -3.474 6.918
H 0.136 0.491 -0.662 0.041 0.330 -0.228
H -0.055 -1.255 1.863 -0.239 0.087 -0.750
H -2.087 -2.806 1.840 1.001 -2.017 5.492
H -4.066 -3.441 0.241 -1.699 -1.391 0.347
H -4.100 -2.139 -1.859 -3.865 -0.055 -3.685

OC[C@@H]1C[C@H]1/C=C/[SiH3]:

Energy above the relaxed shape: 5.313 eV

20
positions, forces
O 0.145 3.286 -0.272 -4.538 2.156 -0.173
C -0.956 2.567 0.434 -0.408 11.899 1.429
C -0.802 1.327 0.276 -0.259 -18.303 -6.599
C -1.367 0.144 1.093 3.445 3.838 1.432
C 0.215 0.263 0.956 -5.643 -0.038 -3.269
C 0.957 -0.766 0.297 -4.141 -1.166 -4.155
C 0.406 -1.510 -0.778 -1.076 0.224 1.736
Si 1.416 -2.966 -1.403 -2.419 6.745 -4.754
H 0.901 2.829 -0.105 3.165 -2.079 0.725
H -1.960 3.038 0.061 1.981 -0.824 0.874
H -0.788 2.653 1.521 -0.555 1.377 0.152
H -1.021 0.769 -0.798 1.025 2.295 1.738
H -1.693 0.545 1.995 -0.323 0.428 2.052
H -1.992 -0.639 0.890 -0.892 -1.964 -1.813
H 0.606 0.734 1.707 2.423 2.111 4.603
H 1.877 -0.966 0.685 2.535 -0.671 0.600
H -0.794 -1.424 -1.132 3.513 0.170 1.110
H 1.674 -2.575 -2.912 -0.394 -0.779 1.100
H 0.887 -4.106 -1.248 -2.780 -5.527 0.632
H 2.601 -2.950 -0.932 5.346 0.110 2.581